# Computed conformers (isolated molecules, atoms numbered as in the SMILES, hydrogens last, from a machine-learned potential, ±0.4 kJ/mol)

## C[C@@H]1CCN(CN)C1

{"conformer": "1", "shape": "C4-N5-C6-N7 -174°; N5-C6-N7-H19 52°", "relative_energy_kj_per_mol": 0.0}
{"conformer": "2", "shape": "C4-N5-C6-N7 174°; N5-C6-N7-H19 67°", "relative_energy_kj_per_mol": 0.2}
{"conformer": "3", "shape": "C4-N5-C6-N7 68°; N5-C6-N7-H19 51°", "relative_energy_kj_per_mol": 0.3}
{"conformer": "4", "shape": "C4-N5-C6-N7 -62°; N5-C6-N7-H19 60°", "relative_energy_kj_per_mol": 3.0}
{"conformer": "5", "shape": "C4-N5-C6-N7 -67°; N5-C6-N7-H19 -68°", "relative_energy_kj_per_mol": 3.3}

## CC(=O)NCC(=O)C(=O)C[SiH3]

{"conformer": "1", "shape": "C1-C2-N4-C5 -180°; C2-N4-C5-C6 179°; N4-C5-C6-O7 0°; C5-C6-C8-O9 0°; C6-C8-C10-Si11 -87°", "relative_energy_kj_per_mol": 0.0}
{"conformer": "2", "shape": "C1-C2-N4-C5 -173°; C2-N4-C5-C6 60°; N4-C5-C6-O7 31°; C5-C6-C8-O9 -16°; C6-C8-C10-Si11 -81°", "relative_energy_kj_per_mol": 1.3}
{"conformer": "3", "shape": "C1-C2-N4-C5 172°; C2-N4-C5-C6 -65°; N4-C5-C6-O7 -20°; C5-C6-C8-O9 16°; C6-C8-C10-Si11 83°", "relative_energy_kj_per_mol": 1.4}
{"conformer": "4", "shape": "C1-C2-N4-C5 -169°; C2-N4-C5-C6 70°; N4-C5-C6-O7 12°; C5-C6-C8-O9 -10°; C6-C8-C10-Si11 89°", "relative_energy_kj_per_mol": 2.2}
{"conformer": "5", "shape": "C1-C2-N4-C5 172°; C2-N4-C5-C6 -72°; N4-C5-C6-O7 -11°; C5-C6-C8-O9 9°; C6-C8-C10-Si11 -89°", "relative_energy_kj_per_mol": 2.4}

## N#Cc1ccc(-c2cccc(CS)c2)cc1

{"conformer": "1", "shape": "C5-C6-C7-C8 39°; C10-C11-C12-S13 108°; C11-C12-S13-H24 -56°", "relative_energy_kj_per_mol": 0.0}
{"conformer": "2", "shape": "C5-C6-C7-C8 38°; C10-C11-C12-S13 115°; C11-C12-S13-H24 -57°", "relative_energy_kj_per_mol": 0.0}
{"conformer": "3", "shape": "C5-C6-C7-C8 -38°; C10-C11-C12-S13 69°; C11-C12-S13-H24 56°", "relative_energy_kj_per_mol": 0.8}
{"conformer": "4", "shape": "C5-C6-C7-C8 142°; C10-C11-C12-S13 75°; C11-C12-S13-H24 54°", "relative_energy_kj_per_mol": 0.9}
{"conformer": "5", "shape": "C5-C6-C7-C8 -141°; C10-C11-C12-S13 97°; C11-C12-S13-H24 177°", "relative_energy_kj_per_mol": 2.5}

## CCC(O)(O)CC#N

{"conformer": "1", "shape": "C1-C2-C3-O4 59°; C2-C3-O4-H14 -66°; C2-C3-O5-H15 -179°; C2-C3-C6-C7 171°", "relative_energy_kj_per_mol": 0.0}
{"conformer": "2", "shape": "C1-C2-C3-O4 -180°; C2-C3-O4-H14 63°; C2-C3-O5-H15 -179°; C2-C3-C6-C7 -174°", "relative_energy_kj_per_mol": 1.1}
{"conformer": "3", "shape": "C1-C2-C3-O4 -62°; C2-C3-O4-H14 -169°; C2-C3-O5-H15 46°; C2-C3-C6-C7 53°", "relative_energy_kj_per_mol": 3.0}
{"conformer": "4", "shape": "C1-C2-C3-O4 60°; C2-C3-O4-H14 -57°; C2-C3-O5-H15 176°; C2-C3-C6-C7 60°", "relative_energy_kj_per_mol": 3.8}
{"conformer": "5", "shape": "C1-C2-C3-O4 179°; C2-C3-O4-H14 179°; C2-C3-O5-H15 -178°; C2-C3-C6-C7 -178°", "relative_energy_kj_per_mol": 6.8}

## OCCc1nnc[nH]1

{"conformer": "1", "shape": "H9-O1-C2-C3 -64°; O1-C2-C3-C4 63°; C2-C3-C4-N5 -14°; hydrogen bond O1-H···N5 2.09 Å", "relative_energy_kj_per_mol": 0.0}
{"conformer": "2", "shape": "H9-O1-C2-C3 178°; O1-C2-C3-C4 65°; C2-C3-C4-N5 131°; hydrogen bond N8-H···O1 2.23 Å", "relative_energy_kj_per_mol": 1.3}
{"conformer": "3", "shape": "H9-O1-C2-C3 -180°; O1-C2-C3-C4 180°; C2-C3-C4-N5 0°", "relative_energy_kj_per_mol": 14.5}
{"conformer": "4", "shape": "H9-O1-C2-C3 72°; O1-C2-C3-C4 178°; C2-C3-C4-N5 71°", "relative_energy_kj_per_mol": 17.3}

## CC[C@@H]1CC[C@@H]2[C@@H]3CCCC[C@H]3O[C@@H](/C(=N\O)OC)[C@@H]2S1

{"conformer": "1", "shape": "C1-C2-C3-C4 -174°; O13-C14-C15-N16 -105°; C15-N16-O17-H44 -180°; C14-C15-O18-C19 179°; C2 on C3 axial; C7 on C6 equatorial; C14 on C20 axial; C5 on C6 axial; C8 on C7 equatorial; C11 on C12 equatorial; C15 on C14 equatorial; S21 on C20 equatorial; C6 on C7 equatorial; O13 on C12 equatorial", "relative_energy_kj_per_mol": 0.0}
{"conformer": "2", "shape": "C1-C2-C3-C4 -65°; O13-C14-C15-N16 -105°; C15-N16-O17-H44 179°; C14-C15-O18-C19 -179°; C2 on C3 axial; C7 on C6 equatorial; C14 on C20 axial; C5 on C6 axial; C8 on C7 equatorial; C11 on C12 equatorial; C15 on C14 equatorial; S21 on C20 equatorial; C6 on C7 equatorial; O13 on C12 equatorial", "relative_energy_kj_per_mol": 4.4}
{"conformer": "3", "shape": "C1-C2-C3-C4 -169°; O13-C14-C15-N16 50°; C15-N16-O17-H44 -31°; C14-C15-O18-C19 -173°; C2 on C3 axial; C7 on C6 equatorial; C14 on C20 axial; C5 on C6 axial; C8 on C7 equatorial; C11 on C12 equatorial; C15 on C14 equatorial; S21 on C20 equatorial; C6 on C7 equatorial; O13 on C12 equatorial; hydrogen bond O17-H···O13 1.85 Å", "relative_energy_kj_per_mol": 10.6}
{"conformer": "4", "shape": "C1-C2-C3-C4 52°; O13-C14-C15-N16 -103°; C15-N16-O17-H44 -180°; C14-C15-O18-C19 179°", "relative_energy_kj_per_mol": 16.6}
{"conformer": "5", "shape": "C1-C2-C3-C4 60°; O13-C14-C15-N16 -96°; C15-N16-O17-H44 -179°; C14-C15-O18-C19 179°", "relative_energy_kj_per_mol": 20.2}